Isomers (calculated, isolated molecules, 298.15 K):

C9H10F3NS2 (±0.7 kcal/mol)

| isomer | relative enthalpy (kcal/mol) |
| --- | --- |
| NCSSCc1ccc(C(F)(F)F)cc1 | 0.0 |
| FC(F)(F)[C@@]1(S)CCc2cnsc2CC1 | 3.1 |

C16H12F2N4O2 (±1 kcal/mol)

| isomer | relative enthalpy (kcal/mol) |
| --- | --- |
| COC(=O)c1[nH]cc(/C=N/c2ccc3cncnc3c2)c1C(F)F | 0.0 |
| O=C(c1cc(NO)c2ccccc2c1)N(c1ccncn1)C(F)F | 24.6 |

C6H12N2O2 (±0.2 kcal/mol)

| isomer | relative enthalpy (kcal/mol) |
| --- | --- |
| CC(C)(C)/C=C/N[N+](=O)[O-] | 0.0 |
| CC(C)(C)/C=C\N[N+](=O)[O-] | 2.4 |

C8H8O3S (±0.2 kcal/mol)

| isomer | relative enthalpy (kcal/mol) |
| --- | --- |
| O=C1OC[C@@H](c2ccco2)[C@@H]1S | 0.0 |
| O=C1OC[C@@H](c2ccco2)[C@H]1S | 0.9 |

C7H9NO4S (±0.6 kcal/mol)

| isomer | relative enthalpy (kcal/mol) |
| --- | --- |
| O=[N+]([O-])[C@@H](O)[C@@H](O)Cc1cccs1 | 35.1 |
| C=C[C@@H](OC(C)=O)S/C=C\[N+](=O)[O-] | 55.0 |
| CC(=O)Cc1cc(S(C)(=O)=O)on1 | 18.5 |
| C=C[C@@H](C#N)OC(=O)CS(C)(=O)=O | 0.0 |

C14H11NS (±0.7 kcal/mol)

| isomer | relative enthalpy (kcal/mol) |
| --- | --- |
| Sc1cccc2cc(-c3ccccc3)[nH]c12 | 0.0 |
| CSc1cc(C#N)cc(-c2ccccc2)c1 | 12.1 |
| N#Cc1ccc(C/C=C/c2cccs2)cc1 | 27.9 |

C9H15NO3 (±0.2 kcal/mol)

| isomer | relative enthalpy (kcal/mol) |
| --- | --- |
| CC(=O)N[C@@H]1C[C@@H](C(C)C)OC1=O | 1.3 |
| CC(=O)N[C@@H]1C[C@H](C(C)C)OC1=O | 0.0 |

C5H7NO4 (±0.2 kcal/mol)

| isomer | relative enthalpy (kcal/mol) |
| --- | --- |
| COC(=O)/C=C\C[N+](=O)[O-] | 0.0 |
| COC(=O)/C=C/C[N+](=O)[O-] | 0.5 |